Effects of one substituent, calculated (gas phase, 298.15 K, ±2 kJ/mol):

Bond dissociation enthalpy:

substituent	molecule	product	bond dissociation enthalpy (kJ/mol)
vinyl	C=CCC(C)C	[CH2]C=C + C[CH]C	307.0
phenyl	CC(C)Cc1ccccc1	C[CH]C + [CH2]c1ccccc1	318.8
ethynyl	C#CCC(C)C	C#C[CH2] + C[CH]C	324.6
dimethylamino	CC(C)CN(C)C	C[CH]C + [CH2]N(C)C	332.7
methylthio	CSCC(C)C	[CH2]SC + C[CH]C	335.8
amino	CC(C)CN	C[CH]C + [CH2]N	336.9
formyl	CC(C)CC=O	C[CH]C + [CH2]C=O	339.8
mercapto	CC(C)CS	C[CH]C + [CH2]S	342.9
acetamido	CC(=O)NCC(C)C	[CH2]NC(C)=O + C[CH]C	343.8
acetyl	CC(=O)CC(C)C	[CH2]C(C)=O + C[CH]C	345.4
cyano	CC(C)CC#N	C[CH]C + [CH2]C#N	345.6
cyclopropyl	CC(C)CC1CC1	C[CH]C + [CH2]C1CC1	354.3
methoxycarbonyl	COC(=O)CC(C)C	[CH2]C(=O)OC + C[CH]C	354.3
carboxy	CC(C)CC(=O)O	C[CH]C + [CH2]C(=O)O	354.5
carbamoyl	CC(C)CC(N)=O	C[CH]C + [CH2]C(N)=O	355.5
hydroxy	CC(C)CO	C[CH]C + [CH2]O	355.8
tert-butyl	CC(C)CC(C)(C)C	C[CH]C + [CH2]C(C)(C)C	355.9
methoxy	COCC(C)C	[CH2]OC + C[CH]C	356.9
methyl	CCC(C)C	[CH2]C + C[CH]C	362.7
ethyl	CCCC(C)C	[CH2]CC + C[CH]C	364.1
isopropyl	CC(C)CC(C)C	C[CH]C + [CH2]C(C)C	364.3
aminomethyl	CC(C)CCN	C[CH]C + [CH2]CN	365.2
hydroxymethyl	CC(C)CCO	C[CH]C + [CH2]CO	365.3
chloro	CC(C)CCl	C[CH]C + [CH2]Cl	366.1
benzyl	CC(C)CCc1ccccc1	C[CH]C + [CH2]Cc1ccccc1	368.1
acetoxy	CC(=O)OCC(C)C	[CH2]OC(C)=O + C[CH]C	369.2
H	isobutane, CC(C)C	[CH3] + C[CH]C	369.2
bromo	CC(C)CBr	C[CH]C + [CH2]Br	371.0
nitro	CC(C)C[N+](=O)[O-]	C[CH]C + [CH2][N+](=O)[O-]	375.6
fluoro	CC(C)CF	C[CH]C + [CH2]F	378.4
trifluoromethyl	CC(C)CC(F)(F)F	C[CH]C + [CH2]C(F)(F)F	379.4
methylsulfonyl	CC(C)CS(C)(=O)=O	C[CH]C + [CH2]S(C)(=O)=O	379.6

Deprotonation enthalpy:

substituent,molecule,product,deprotonation enthalpy (kJ/mol)
methylsulfonyl,CS(=O)(=O)CNc1cccc(CN)c1,CS(=O)(=O)C[N-]c1cccc(CN)c1,1446.4
carboxy,NCc1cccc(NCC(=O)O)c1,NCc1cccc([N-]CC(=O)O)c1,1450.3
nitro,NCc1cccc(NC[N+](=O)[O-])c1,NCc1cccc([N-]C[N+](=O)[O-])c1,1455.3
cyano,N#CCNc1cccc(CN)c1,N#CC[N-]c1cccc(CN)c1,1458.2
trifluoromethyl,NCc1cccc(NCC(F)(F)F)c1,NCc1cccc([N-]CC(F)(F)F)c1,1467.4
carbamoyl,NCc1cccc(NCC(N)=O)c1,NCc1cccc([N-]CC(N)=O)c1,1474.7
hydroxymethyl,NCc1cccc(NCCO)c1,NCc1cccc([N-]CCO)c1,1476.2
acetamido,CC(=O)NCNc1cccc(CN)c1,CC(=O)NC[N-]c1cccc(CN)c1,1480.3
formyl,NCc1cccc(NCC=O)c1,NCc1cccc([N-]CC=O)c1,1480.7
methylthio,CSCNc1cccc(CN)c1,CSC[N-]c1cccc(CN)c1,1481.5
acetyl,CC(=O)CNc1cccc(CN)c1,CC(=O)C[N-]c1cccc(CN)c1,1484.1
mercapto,NCc1cccc(NCS)c1,NCc1cccc([N-]CS)c1,1484.5
fluoro,NCc1cccc(NCF)c1,NCc1cccc([N-]CF)c1,1485.7
acetoxy,CC(=O)OCNc1cccc(CN)c1,CC(=O)OC[N-]c1cccc(CN)c1,1487.0
ethynyl,C#CCNc1cccc(CN)c1,C#CC[N-]c1cccc(CN)c1,1494.6
hydroxy,NCc1cccc(NCO)c1,NCc1cccc([N-]CO)c1,1496.0
tert-butyl,CC(C)(C)CNc1cccc(CN)c1,CC(C)(C)C[N-]c1cccc(CN)c1,1497.2
phenyl,NCc1cccc(NCc2ccccc2)c1,NCc1cccc([N-]Cc2ccccc2)c1,1498.4
aminomethyl,NCCNc1cccc(CN)c1,NCC[N-]c1cccc(CN)c1,1498.6
methoxy,COCNc1cccc(CN)c1,COC[N-]c1cccc(CN)c1,1498.9
methoxycarbonyl,COC(=O)CNc1cccc(CN)c1,COC(=O)C[N-]c1cccc(CN)c1,1500.0
dimethylamino,CN(C)CNc1cccc(CN)c1,CN(C)C[N-]c1cccc(CN)c1,1500.7
amino,NCNc1cccc(CN)c1,NC[N-]c1cccc(CN)c1,1502.4
vinyl,C=CCNc1cccc(CN)c1,C=CC[N-]c1cccc(CN)c1,1503.8
cyclopropyl,NCc1cccc(NCC2CC2)c1,NCc1cccc([N-]CC2CC2)c1,1504.9
isopropyl,CC(C)CNc1cccc(CN)c1,CC(C)C[N-]c1cccc(CN)c1,1506.2
ethyl,CCCNc1cccc(CN)c1,CCC[N-]c1cccc(CN)c1,1508.1
benzyl,NCc1cccc(NCCc2ccccc2)c1,NCc1cccc([N-]CCc2ccccc2)c1,1508.7
methyl,CCNc1cccc(CN)c1,CC[N-]c1cccc(CN)c1,1511.4
H,CNc1cccc(CN)c1,C[N-]c1cccc(CN)c1,1516.6

Proton affinity:

substituent,molecule,product,proton affinity (kJ/mol)
nitro,O=C(O)CNC[N+](=O)[O-],O=C(O)C[NH2+]C[N+](=O)[O-],841.9
cyano,N#CCNCC(=O)O,N#CC[NH2+]CC(=O)O,858.6
fluoro,O=C(O)CNCF,O=C(O)C[NH2+]CF,864.3
bromo,O=C(O)CNCBr,O=C(O)C[NH2+]CBr,865.6
chloro,O=C(O)CNCCl,O=C(O)C[NH2+]CCl,868.0
trifluoromethyl,O=C(O)CNCC(F)(F)F,O=C(O)C[NH2+]CC(F)(F)F,874.4
methylsulfonyl,CS(=O)(=O)CNCC(=O)O,CS(=O)(=O)C[NH2+]CC(=O)O,883.3
hydroxy,O=C(O)CNCO,O=C(O)C[NH2+]CO,898.5
mercapto,O=C(O)CNCS,O=C(O)C[NH2+]CS,902.1
ethynyl,C#CCNCC(=O)O,C#CC[NH2+]CC(=O)O,912.5
formyl,O=CCNCC(=O)O,O=CC[NH2+]CC(=O)O,912.6
acetoxy,CC(=O)OCNCC(=O)O,CC(=O)OC[NH2+]CC(=O)O,912.7
methoxy,COCNCC(=O)O,COC[NH2+]CC(=O)O,913.3
carboxy,O=C(O)CNCC(=O)O,O=C(O)C[NH2+]CC(=O)O,914.7
methylthio,CSCNCC(=O)O,CSC[NH2+]CC(=O)O,915.3
H,CNCC(=O)O,C[NH2+]CC(=O)O,919.9
methoxycarbonyl,COC(=O)CNCC(=O)O,COC(=O)C[NH2+]CC(=O)O,927.0
acetyl,CC(=O)CNCC(=O)O,CC(=O)C[NH2+]CC(=O)O,928.7
carbamoyl,NC(=O)CNCC(=O)O,NC(=O)C[NH2+]CC(=O)O,930.3
vinyl,C=CCNCC(=O)O,C=CC[NH2+]CC(=O)O,931.1
methyl,CCNCC(=O)O,CC[NH2+]CC(=O)O,931.4
ethyl,CCCNCC(=O)O,CCC[NH2+]CC(=O)O,933.0
dimethylamino,CN(C)CNCC(=O)O,CN(C)C[NH2+]CC(=O)O,933.9
amino,NCNCC(=O)O,NC[NH2+]CC(=O)O,936.0
cyclopropyl,O=C(O)CNCC1CC1,O=C(O)C[NH2+]CC1CC1,936.7
hydroxymethyl,O=C(O)CNCCO,O=C(O)C[NH2+]CCO,938.9
phenyl,O=C(O)CNCc1ccccc1,O=C(O)C[NH2+]Cc1ccccc1,940.0
isopropyl,CC(C)CNCC(=O)O,CC(C)C[NH2+]CC(=O)O,940.2
acetamido,CC(=O)NCNCC(=O)O,CC(=O)NC[NH2+]CC(=O)O,940.7
tert-butyl,CC(C)(C)CNCC(=O)O,CC(C)(C)C[NH2+]CC(=O)O,943.6
benzyl,O=C(O)CNCCc1ccccc1,O=C(O)C[NH2+]CCc1ccccc1,953.3
aminomethyl,NCCNCC(=O)O,NCC[NH2+]CC(=O)O,958.5